**Bonds broken and formed, computed (isolated molecules, 298.15 K, bond dissociation enthalpies in kJ/mol, ±2 kJ/mol)**

NCCCC(CCO)Cc1ccccc1 + hydrogen bromide (Br) -> BrCc1ccccc1 + NCCCCCCO
Broken: C-C in NCCCC(CCO)Cc1ccccc1 304, Br-H in hydrogen bromide (Br) 365
Formed: C-Br in BrCc1ccccc1 245, C-H in NCCCCCCO 404
ΔH = 669 - 649 = 20 kJ/mol

O=C(O)CCC(Br)CCO + methane (C) -> CCCC(=O)O + OCCCBr
Broken: C-C in O=C(O)CCC(Br)CCO 378, C-H in methane (C) 438
Formed: C-C in CCCC(=O)O 376, C-H in OCCCBr 416
ΔH = 816 - 792 = 24 kJ/mol